Computed deprotonation enthalpies (isolated molecules, 298.15 K, ±0.6 kcal/mol)

CC(=O)ON=Cc1ccc(C)cc1:

| ion formed | atom | deprotonation enthalpy (kcal/mol) |
| --- | --- | --- |
| [CH2-]C(=O)ON=Cc1ccc(C)cc1 | C | 365.3 |

CC(=O)ON=Cc1ccc(F)cc1:

| ion formed | atom | deprotonation enthalpy (kcal/mol) |
| --- | --- | --- |
| [CH2-]C(=O)ON=Cc1ccc(F)cc1 | C | 362.8 |

CC(=O)ON=Cc1ccc(N)cc1:

| ion formed | atom | deprotonation enthalpy (kcal/mol) |
| --- | --- | --- |
| CC(=O)ON=Cc1ccc([NH-])cc1 | N | 347.6 |
| [CH2-]C(=O)ON=Cc1ccc(N)cc1 | C | 367.3 |